## Geometry and vibrations, calculated (gas phase, Å, at the energy minimum)

### COc1ccc([C@@H](O)CC(N)=O)cc1, C10H13NO3

Harmonic vibrations (cm^-1): 26, 39, 56, 80, 98, 171, 191, 220, 231, 263, 299, 325, 356, 412, 424, 476, 503, 530, 550, 572, 621, 638, 644, 678, 735, 778, 830, 839, 849, 885, 924, 959, 979, 1031, 1058, 1084, 1092, 1119, 1136, 1183, 1191, 1212, 1215, 1242, 1262, 1274, 1289, 1334, 1354, 1377, 1418, 1448, 1454, 1467, 1480, 1506, 1518, 1558, 1630, 1632, 1667, 1746, 2994, 3021, 3042, 3088, 3094, 3156, 3163, 3204, 3206, 3222, 3609, 3715, 3750
Zero-point energy: 6.039 eV
Entropy at 298.15 K (vibrations below 60 cm^-1 counted as 60): 490.6 J/(mol K)
Rotational constants (GHz): 2.087, 0.273, 0.259

27
C10H13NO3
C 0.948 -4.685 -0.799
O 1.758 -3.586 -0.433
C 1.183 -2.354 -0.486
C -0.128 -2.113 -0.883
C -0.616 -0.805 -0.897
C 0.186 0.262 -0.524
C -0.352 1.667 -0.479
O -1.469 1.767 -1.334
C -0.743 2.035 0.954
C -1.228 3.465 1.065
N -1.177 4.005 2.306
O -1.645 4.099 0.107
C 1.504 0.004 -0.139
C 2.002 -1.286 -0.116
H 0.076 -4.768 -0.148
H 0.617 -4.605 -1.836
H 1.571 -5.566 -0.686
H -0.776 -2.920 -1.185
H -1.630 -0.615 -1.217
H 0.436 2.356 -0.807
H -1.793 2.670 -1.219
H 0.098 1.872 1.630
H -1.553 1.373 1.270
H -1.564 4.921 2.444
H -0.881 3.469 3.098
H 2.153 0.827 0.138
H 3.022 -1.491 0.176

### COc1ccc([C@@H](O)CC2CC2)cc1, C12H16O2

Harmonic vibrations (cm^-1): 31, 40, 62, 92, 128, 150, 169, 222, 247, 270, 308, 329, 338, 399, 423, 449, 479, 496, 563, 593, 647, 724, 749, 784, 819, 826, 830, 844, 852, 918, 942, 949, 985, 1010, 1029, 1048, 1052, 1070, 1078, 1083, 1125, 1138, 1151, 1183, 1192, 1204, 1213, 1221, 1233, 1246, 1277, 1286, 1322, 1334, 1339, 1387, 1417, 1432, 1458, 1473, 1480, 1489, 1506, 1518, 1520, 1554, 1630, 1664, 3000, 3022, 3034, 3082, 3090, 3138, 3146, 3158, 3162, 3171, 3185, 3205, 3219, 3225, 3239, 3833
Zero-point energy: 7.001 eV
Entropy at 298.15 K (vibrations below 60 cm^-1 counted as 60): 488.6 J/(mol K)
Rotational constants (GHz): 1.249, 0.346, 0.306

30
C12H16O2
C -2.217 2.574 -3.458
O -2.749 1.906 -2.332
C -1.866 1.502 -1.381
C -2.424 0.858 -0.272
C -1.611 0.413 0.753
C -0.224 0.598 0.703
C 0.654 0.093 1.818
O 0.179 0.520 3.094
C 0.708 -1.426 1.880
C 1.309 -2.038 0.646
C 2.015 -3.357 0.750
C 2.806 -2.097 0.516
C 0.314 1.240 -0.402
C -0.491 1.695 -1.449
H -1.702 3.491 -3.166
H -1.529 1.932 -4.010
H -3.066 2.821 -4.087
H -3.495 0.724 -0.240
H -2.050 -0.076 1.612
H 1.670 0.470 1.653
H 0.032 1.467 3.049
H -0.305 -1.801 2.043
H 1.300 -1.705 2.755
H 0.763 -1.863 -0.272
H 1.921 -4.053 -0.068
H 2.075 -3.810 1.729
H 3.390 -1.716 1.342
H 3.245 -1.950 -0.458
H 1.385 1.394 -0.458
H -0.036 2.192 -2.291

### COc1ccc([C@@H](O)Cc2ccc(Cl)cc2)cc1, C15H15ClO2

Harmonic vibrations (cm^-1): 18, 36, 37, 62, 83, 106, 148, 170, 207, 243, 263, 277, 290, 323, 336, 376, 395, 416, 422, 448, 450, 488, 529, 565, 591, 643, 646, 684, 723, 734, 750, 824, 827, 832, 842, 851, 858, 950, 959, 968, 982, 986, 1027, 1033, 1036, 1078, 1082, 1117, 1119, 1128, 1160, 1183, 1193, 1197, 1213, 1228, 1240, 1269, 1285, 1309, 1319, 1337, 1340, 1343, 1391, 1408, 1438, 1456, 1480, 1493, 1507, 1518, 1532, 1554, 1621, 1630, 1647, 1664, 2999, 3022, 3051, 3090, 3105, 3160, 3171, 3174, 3178, 3183, 3204, 3209, 3210, 3221, 3830
Zero-point energy: 7.236 eV
Entropy at 298.15 K (vibrations below 60 cm^-1 counted as 60): 544.4 J/(mol K)
Rotational constants (GHz): 0.473, 0.239, 0.172

33
C15H15ClO2
C -0.489 -3.889 2.614
O -0.885 -3.754 1.263
C -0.321 -2.740 0.556
C 0.586 -1.825 1.080
C 1.100 -0.823 0.255
C 0.724 -0.717 -1.075
C 1.224 0.414 -1.935
O 1.577 -0.019 -3.243
C 0.162 1.498 -2.133
C -0.217 2.158 -0.839
C 0.500 3.259 -0.371
C 0.201 3.849 0.851
C -0.832 3.327 1.615
Cl -1.217 4.055 3.140
C -1.567 2.234 1.174
C -1.251 1.656 -0.049
C -0.187 -1.648 -1.587
C -0.703 -2.649 -0.785
H 0.584 -4.071 2.692
H -0.749 -3.002 3.193
H -1.030 -4.745 3.001
H 0.898 -1.874 2.112
H 1.797 -0.106 0.671
H 2.091 0.869 -1.441
H 2.155 -0.780 -3.155
H -0.708 1.036 -2.602
H 0.565 2.232 -2.832
H 1.303 3.666 -0.973
H 0.757 4.704 1.207
H -2.369 1.844 1.783
H -1.813 0.796 -0.389
H -0.485 -1.583 -2.625
H -1.404 -3.375 -1.173